**Reaction enthalpies from bond strengths (computed, gas phase, 298.15 K, bond dissociation enthalpies in kJ/mol, from a machine-learned potential, ±2 kJ/mol)**

CCNC(=O)CSC + C -> CC + CNC(=O)CSC; broken C-C in CCNC(=O)CSC 349.5, C-H in C 438.0; formed C-C in CC 376.5, C-H in CNC(=O)CSC 391.0; ΔH 787.5 - 767.5 = 20.0 kJ/mol

CCNC(=O)C[N+](=O)[O-] + C -> CC + CNC(=O)C[N+](=O)[O-]; broken C-C in CCNC(=O)C[N+](=O)[O-] 352.6, C-H in C 438.0; formed C-C in CC 376.5, C-H in CNC(=O)C[N+](=O)[O-] 393.9; ΔH 790.6 - 770.4 = 20.2 kJ/mol

CN(C)CC(=O)NCC(C)(C)C + F -> CN(C)CC(=O)F + CC(C)(C)CN; broken C-N in CN(C)CC(=O)NCC(C)(C)C 411.7, F-H in F 570.3; formed C-F in CN(C)CC(=O)F 500.6, N-H in CC(C)(C)CN 413.6; ΔH 982.0 - 914.2 = 67.8 kJ/mol

CN(C)CC(=O)NCC(F)(F)F + OO -> CN(C)CO + O=C(O)NCC(F)(F)F; broken C-C in CN(C)CC(=O)NCC(F)(F)F 349.9, O-O in OO 209.5; formed C-O in CN(C)CO 377.3, C-O in O=C(O)NCC(F)(F)F 461.3; ΔH 559.4 - 838.6 = -279.2 kJ/mol

CN(C)CC(=O)NCC(N)=O + Cl -> CN(CCl)CC(=O)NCC(N)=O + [H][H]; broken C-H in CN(C)CC(=O)NCC(N)=O 395.1, Cl-H in Cl 431.1; formed C-Cl in CN(CCl)CC(=O)NCC(N)=O 339.5, H-H in [H][H] 435.4; ΔH 826.2 - 774.9 = 51.3 kJ/mol